Vibrations of C=C[C@H]1COC(=O)[C@H]1CC, C8H12O2 (calculated, isolated molecules, harmonic)

Frequencies (harmonic, cm-1): 72, 89, 113, 173, 179, 204, 266, 318, 327, 372, 452, 542, 592, 674, 734, 754, 796, 832, 880, 941, 943, 969, 995, 1024, 1050, 1058, 1082, 1110, 1157, 1191, 1207, 1243, 1253, 1283, 1305, 1323, 1340, 1350, 1392, 1405, 1419, 1470, 1496, 1508, 1515, 1527, 1695, 1847, 3010, 3036, 3054, 3055, 3087, 3093, 3113, 3121, 3136, 3138, 3145, 3237
Zero-point energy: 118.2 kcal/mol
Entropy at 298.15 K (vibrations below 60 cm^-1 counted as 60): 409.8 J/(mol K)
Rotational constants (GHz): 1.619, 1.262, 0.847